## Enthalpies of isomers, computed (isolated molecules, 298.15 K, ±0.019 eV)

### C20H28N2O

| isomer | ΔH relative to the lowest isomer listed (eV) |
| --- | --- |
| CN(C)[C@H]1CCC[C@H]1COCCCc1cc2ccccc2cn1 | 0.115 |
| CN(C)[C@H]1CCC[C@@H]1COCCCc1cc2ccccc2cn1 | 0.000 |

### C7H11NO4

| isomer | ΔH relative to the lowest isomer listed (eV) |
| --- | --- |
| CC(=O)OCC(=O)C(=O)CCN | 0.378 |
| CC(=O)NCO/C=C\CC(=O)O | 0.000 |